## Conformers (computed, gas phase, atoms numbered as in the SMILES, hydrogens last, from a machine-learned potential, ±0.4 kJ/mol)

### C=CO[C@H](/C=C/c1ccc(C)cc1)SC

conformer,shape,energy above the lowest (kJ/mol)
1,C1-C2-O3-C4 -4°; C2-O3-C4-C5 -161°; O3-C4-C5-C6 -6°; C5-C6-C7-C8 15°; O3-C4-S14-C15 64°,0.00
2,C1-C2-O3-C4 -170°; C2-O3-C4-C5 -170°; O3-C4-C5-C6 -7°; C5-C6-C7-C8 -166°; O3-C4-S14-C15 59°,0.34
3,C1-C2-O3-C4 8°; C2-O3-C4-C5 -82°; O3-C4-C5-C6 -10°; C5-C6-C7-C8 13°; O3-C4-S14-C15 64°,3.01
4,C1-C2-O3-C4 10°; C2-O3-C4-C5 -84°; O3-C4-C5-C6 -8°; C5-C6-C7-C8 16°; O3-C4-S14-C15 -67°,4.21

### C=CO[C@H](/C=C\c1ccc(C)cc1)SC

conformer,shape,energy above the lowest (kJ/mol)
1,C1-C2-O3-C4 3°; C2-O3-C4-C5 -81°; O3-C4-C5-C6 134°; C5-C6-C7-C8 -141°; O3-C4-S14-C15 -63°,0.00
2,C1-C2-O3-C4 3°; C2-O3-C4-C5 -81°; O3-C4-C5-C6 134°; C5-C6-C7-C8 -140°; O3-C4-S14-C15 -64°,0.10
3,C1-C2-O3-C4 -2°; C2-O3-C4-C5 -159°; O3-C4-C5-C6 137°; C5-C6-C7-C8 -142°; O3-C4-S14-C15 70°,4.27
4,C1-C2-O3-C4 1°; C2-O3-C4-C5 -79°; O3-C4-C5-C6 134°; C5-C6-C7-C8 -140°; O3-C4-S14-C15 69°,5.08
5,C1-C2-O3-C4 -165°; C2-O3-C4-C5 63°; O3-C4-C5-C6 132°; C5-C6-C7-C8 -145°; O3-C4-S14-C15 -57°,5.98

### C=C(C)CC(N)=O

conformer,shape,energy above the lowest (kJ/mol)
1,C1-C2-C4-C5 110°; C2-C4-C5-N6 -42°; C4-C5-N6-H15 179°,0.00
2,C1-C2-C4-C5 -6°; C2-C4-C5-N6 -83°; C4-C5-N6-H15 170°,8.15

### CC(=O)[C@H]1CCC[C@H](O[N+](=O)[O-])C1

conformer,shape,energy above the lowest (kJ/mol)
1,C1-C2-C4-C5 65°; C7-C8-O9-N10 77°; C8-O9-N10-O11 -175°; C2 on C4 equatorial; O9 on C8 axial,0.00
2,C1-C2-C4-C5 -173°; C7-C8-O9-N10 162°; C8-O9-N10-O11 -4°; C2 on C4 axial; O9 on C8 equatorial,0.09
3,C1-C2-C4-C5 147°; C7-C8-O9-N10 77°; C8-O9-N10-O11 -174°; C2 on C4 equatorial; O9 on C8 axial,1.56
4,C1-C2-C4-C5 53°; C7-C8-O9-N10 78°; C8-O9-N10-O11 3°; C2 on C4 axial; O9 on C8 equatorial,1.69
5,C1-C2-C4-C5 84°; C7-C8-O9-N10 161°; C8-O9-N10-O11 -3°; C2 on C4 axial; O9 on C8 equatorial,4.35

### CC(=O)[C@H]1CCC[C@@H](O[N+](=O)[O-])C1

conformer,shape,energy above the lowest (kJ/mol)
1,C1-C2-C4-C5 155°; C7-C8-O9-N10 -162°; C8-O9-N10-O11 4°; C2 on C4 equatorial; O9 on C8 equatorial,0.00
2,C1-C2-C4-C5 84°; C7-C8-O9-N10 -162°; C8-O9-N10-O11 5°; C2 on C4 equatorial; O9 on C8 equatorial,0.14
3,C1-C2-C4-C5 178°; C7-C8-O9-N10 -162°; C8-O9-N10-O11 5°; C2 on C4 equatorial; O9 on C8 equatorial,0.34
4,C1-C2-C4-C5 65°; C7-C8-O9-N10 -77°; C8-O9-N10-O11 -6°; C2 on C4 equatorial; O9 on C8 equatorial,0.77
5,C1-C2-C4-C5 155°; C7-C8-O9-N10 -78°; C8-O9-N10-O11 175°; C2 on C4 equatorial; O9 on C8 equatorial,1.35

### CC(C)CC(=N)N

conformer,shape,energy above the lowest (kJ/mol)
1,C1-C2-C4-C5 176°; C2-C4-C5-N6 -67°; C4-C5-N7-H18 -23°,0.00
2,C1-C2-C4-C5 -62°; C2-C4-C5-N6 -89°; C4-C5-N7-H18 -23°,3.91